Electron affinities of radicals, calculated (gas phase, 298.15 K, ±2 kJ/mol)

{"radical": "COC1C[C](C#N)OC1=O", "anion": "COC1C[C-](C#N)OC1=O", "electron_affinity_kj_per_mol": 183.6}
{"radical": "CO[C]1CC(C#N)OC1=O", "anion": "CO[C-]1CC(C#N)OC1=O", "electron_affinity_kj_per_mol": 184.4}
{"radical": "COC1C[C](C(=O)O)OC1=O", "anion": "COC1C[C-](C(=O)O)OC1=O", "electron_affinity_kj_per_mol": 188.6}
{"radical": "CO[C]1CC(C(=O)O)OC1=O", "anion": "CO[C-]1CC(C(=O)O)OC1=O", "electron_affinity_kj_per_mol": 196.6}
{"radical": "COC1C[C](C(=O)O)C(=O)O1", "anion": "COC1C[C-](C(=O)O)C(=O)O1", "electron_affinity_kj_per_mol": 300.3}
{"radical": "COC1CC(C([O])=O)C(=O)O1", "anion": "COC1CC(C(=O)[O-])C(=O)O1", "electron_affinity_kj_per_mol": 386.2}
{"radical": "COC1CC(C([O])=O)OC1=O", "anion": "COC1CC(C(=O)[O-])OC1=O", "electron_affinity_kj_per_mol": 403.5}